# Calculated conformers (gas phase, atoms numbered as in the SMILES, hydrogens last, ±0.1 kcal/mol)

## COc1ccc(C(N)=O)s1

| conformer | shape | energy above the lowest (kcal/mol) |
| --- | --- | --- |
| 1 | C1-O2-C3-C4 -1°; C5-C6-C7-N8 -7°; C6-C7-N8-H16 -22° | 0.00 |
| 2 | C1-O2-C3-C4 -179°; C5-C6-C7-N8 -6°; C6-C7-N8-H16 -171° | 0.06 |
| 3 | C1-O2-C3-C4 0°; C5-C6-C7-N8 -179°; C6-C7-N8-H16 -3° | 0.27 |
| 4 | C1-O2-C3-C4 180°; C5-C6-C7-N8 -179°; C6-C7-N8-H16 -3° | 1.02 |

17
COc1ccc(C(N)=O)s1 conformer 1, 0.00 kcal/mol
C 3.1200 -1.4800 0.2260
O 1.9851 -1.3882 1.0753
C 0.9498 -0.7087 0.5565
C 0.8232 -0.0797 -0.6561
C -0.4571 0.5206 -0.7850
C -1.2547 0.3388 0.3112
C -2.6346 0.7745 0.5823
N -3.1947 1.6048 -0.3487
O -3.2450 0.3882 1.5631
S -0.4624 -0.5859 1.5338
H 2.8653 -1.9995 -0.6983
H 3.8615 -2.0464 0.7773
H 3.5071 -0.4869 -0.0049
H 1.5889 -0.0494 -1.4131
H -0.7738 1.0459 -1.6741
H -2.6034 2.1392 -0.9566
H -4.0751 2.0125 -0.0885

17
COc1ccc(C(N)=O)s1 conformer 2, 0.06 kcal/mol
C -2.0577 2.6900 -0.2239
O -2.1321 1.5328 0.5973
C -1.1569 0.6257 0.4309
C -1.0788 -0.5513 1.1295
C 0.0534 -1.3033 0.7441
C 0.8096 -0.6960 -0.2249
C 2.0413 -1.1213 -0.9050
N 2.6171 -2.2709 -0.4403
O 2.5002 -0.4978 -1.8465
S 0.1390 0.8191 -0.6975
H -1.1341 3.2380 -0.0328
H -2.1105 2.4162 -1.2784
H -2.9112 3.3033 0.0408
H -1.8058 -0.8443 1.8690
H 0.2859 -2.2734 1.1584
H 3.5299 -2.4740 -0.8067
H 2.4108 -2.5930 0.4861

17
COc1ccc(C(N)=O)s1 conformer 3, 0.27 kcal/mol
C -1.5614 3.0318 -0.1794
O -0.2806 2.4712 0.0773
C -0.2378 1.1315 0.0094
C -1.2176 0.2172 -0.2717
C -0.7152 -1.1106 -0.2332
C 0.6126 -1.1863 0.0718
C 1.3734 -2.4488 0.1742
N 2.6894 -2.3447 0.5032
O 0.8381 -3.5246 -0.0220
S 1.2871 0.3897 0.3222
H -1.8940 2.7789 -1.1863
H -2.2880 2.6718 0.5494
H -1.4427 4.1051 -0.0862
H -2.2396 0.4745 -0.4944
H -1.2983 -1.9985 -0.4214
H 3.1517 -1.4661 0.6338
H 3.2230 -3.1921 0.5535

17
COc1ccc(C(N)=O)s1 conformer 4, 1.02 kcal/mol
C -0.6008 -1.0597 2.9609
O 0.6634 -1.0484 2.3147
C 0.6911 -0.5551 1.0663
C 1.8168 -0.4569 0.2944
C 1.5376 0.0998 -0.9748
C 0.2207 0.4194 -1.1606
C -0.3300 1.0120 -2.3951
N -1.6628 1.2902 -2.4034
O 0.3838 1.2453 -3.3535
S -0.7150 0.0346 0.2428
H -0.9909 -0.0456 3.0600
H -0.4332 -1.4866 3.9430
H -1.3108 -1.6755 2.4065
H 2.7870 -0.7739 0.6398
H 2.2671 0.2724 -1.7506
H -2.2724 1.0651 -1.6415
H -2.0517 1.6629 -3.2490

## COc1ccc(C)s1

| conformer | shape | energy above the lowest (kcal/mol) |
| --- | --- | --- |
| 1 | C1-O2-C3-C4 0° | 0.00 |
| 2 | C1-O2-C3-C4 -179° | 0.97 |

16
COc1ccc(C)s1 conformer 1, 0.00 kcal/mol
C 1.4986 -2.4523 1.2954
O 0.3299 -2.2530 0.5178
C 0.0978 -0.9653 0.1930
C 0.7939 0.1697 0.4847
C 0.1631 1.3254 -0.0771
C -0.9752 1.0556 -0.7702
C -1.8819 2.0069 -1.4790
S -1.3130 -0.6449 -0.7541
H 2.3839 -2.1261 0.7479
H 1.4310 -1.9058 2.2371
H 1.5551 -3.5176 1.4891
H 1.7031 0.1954 1.0622
H 0.5490 2.3279 0.0361
H -2.8845 2.0016 -1.0524
H -1.4826 3.0154 -1.3919
H -1.9683 1.7671 -2.5386

16
COc1ccc(C)s1 conformer 2, 0.97 kcal/mol
C -0.6129 -0.9835 2.8440
O -1.4219 -0.2915 1.9086
C -0.8437 0.0027 0.7249
C -1.4508 0.6754 -0.2908
C -0.5859 0.8296 -1.4137
C 0.6500 0.2824 -1.2470
C 1.7997 0.2595 -2.2003
S 0.7854 -0.4475 0.3172
H -1.2279 -1.1321 3.7247
H -0.3006 -1.9508 2.4462
H 0.2683 -0.3949 3.1053
H -2.4642 1.0375 -0.2272
H -0.8738 1.3353 -2.3239
H 2.6711 0.7744 -1.7961
H 1.5085 0.7618 -3.1210
H 2.0987 -0.7582 -2.4510

## COc1ccc(S)s1

| conformer | shape | energy above the lowest (kcal/mol) |
| --- | --- | --- |
| 1 | C1-O2-C3-C4 0°; C5-C6-S7-H14 103° | 0.00 |
| 2 | C1-O2-C3-C4 -176°; C5-C6-S7-H14 99° | 0.60 |
| 3 | C1-O2-C3-C4 -1°; C5-C6-S7-H14 2° | 3.05 |
| 4 | C1-O2-C3-C4 -180°; C5-C6-S7-H14 -2° | 4.08 |

14
COc1ccc(S)s1 conformer 1, 0.00 kcal/mol
C -1.2558 2.2160 -0.8388
O -1.6354 0.8622 -0.6389
C -0.6322 0.0555 -0.2494
C 0.6868 0.3287 -0.0112
C 1.3940 -0.8364 0.4059
C 0.6123 -1.9514 0.4773
S 1.1186 -3.5815 0.8639
S -1.0220 -1.6048 0.0122
H -2.1560 2.7389 -1.1410
H -0.5009 2.2903 -1.6224
H -0.8680 2.6458 0.0855
H 1.1356 1.3023 -0.1184
H 2.4459 -0.8527 0.6464
H 0.6770 -3.6129 2.1290

14
COc1ccc(S)s1 conformer 2, 0.60 kcal/mol
C 1.8494 -0.7785 -1.7963
O 0.8114 -1.4190 -1.0698
C 0.0581 -0.6235 -0.2887
C -0.9331 -1.0702 0.5396
C -1.5585 -0.0056 1.2385
C -1.0410 1.2243 0.9425
S -1.5642 2.7829 1.5395
S 0.2274 1.1010 -0.2302
H 2.3471 -1.5574 -2.3627
H 2.5583 -0.3040 -1.1160
H 1.4400 -0.0317 -2.4787
H -1.1878 -2.1134 0.6350
H -2.3638 -0.1335 1.9451
H -0.6429 2.9286 2.5024

14
COc1ccc(S)s1 conformer 3, 3.05 kcal/mol
C -0.3151 -2.4067 -1.1881
O -0.5456 -1.0760 -1.6232
C -0.2541 -0.1382 -0.7009
C 0.2097 -0.2471 0.5750
C 0.3742 1.0360 1.1891
C 0.0358 2.0692 0.3712
S 0.0645 3.8006 0.6633
S -0.4951 1.5091 -1.1796
H -0.5815 -3.0470 -2.0212
H -0.9389 -2.6414 -0.3245
H 0.7351 -2.5488 -0.9294
H 0.4264 -1.1809 1.0667
H 0.7297 1.1741 2.1989
H 0.5550 3.6971 1.9026

14
COc1ccc(S)s1 conformer 4, 4.08 kcal/mol
C 0.8245 2.6325 0.0308
O 0.4628 1.6524 0.9903
C 0.1102 0.4459 0.5031
C -0.2710 -0.6216 1.2556
C -0.5856 -1.7584 0.4548
C -0.4372 -1.5355 -0.8815
S -0.6994 -2.6084 -2.2487
S 0.0935 0.0787 -1.1999
H 1.0727 3.5271 0.5906
H -0.0082 2.8398 -0.6434
H 1.6918 2.3075 -0.5467
H -0.3239 -0.5891 2.3317
H -0.9100 -2.7050 0.8600
H -1.0203 -3.6660 -1.4967

## CS(=O)(=O)c1ccc(C(N)=O)s1

| conformer | shape | energy above the lowest (kcal/mol) |
| --- | --- | --- |
| 1 | C1-S2-C5-C6 -90°; C7-C8-C9-N10 -167°; C8-C9-N10-H18 174° | 0.00 |
| 2 | C1-S2-C5-C6 -97°; C7-C8-C9-N10 -10°; C8-C9-N10-H18 -173° | 0.02 |
| 3 | C1-S2-C5-C6 98°; C7-C8-C9-N10 0°; C8-C9-N10-H18 -176° | 0.17 |
| 4 | C1-S2-C5-C6 0°; C7-C8-C9-N10 -180°; C8-C9-N10-H18 -1° | 3.97 |

19
CS(=O)(=O)c1ccc(C(N)=O)s1 conformer 1, 0.00 kcal/mol
C -2.0327 2.4839 0.5511
S -0.3014 2.5268 0.2092
O 0.3450 3.1991 1.2932
O -0.1325 2.9597 -1.1447
C 0.1762 0.8451 0.2798
C 0.6154 0.1668 1.3874
C 0.8850 -1.1906 1.0987
C 0.6469 -1.5050 -0.2154
C 0.8642 -2.8543 -0.8021
N 0.8458 -2.9284 -2.1623
O 1.0170 -3.8243 -0.0881
S 0.0881 -0.1492 -1.1098
H -2.1861 2.0872 1.5504
H -2.3714 3.5162 0.4912
H -2.5281 1.8755 -0.2003
H 0.7454 0.6432 2.3468
H 1.2485 -1.9229 1.8023
H 1.0860 -3.8182 -2.5617
H 0.9887 -2.1106 -2.7257

19
CS(=O)(=O)c1ccc(C(N)=O)s1 conformer 2, 0.02 kcal/mol
C -2.2755 1.3487 -2.0488
S -1.6117 -0.2861 -2.1018
O -0.8815 -0.4291 -3.3240
O -2.6578 -1.1962 -1.7497
C -0.4393 -0.2891 -0.8009
C 0.9082 -0.0827 -0.9497
C 1.5764 -0.1317 0.2949
C 0.7162 -0.3679 1.3409
C 0.9789 -0.4853 2.7963
N 2.2901 -0.5522 3.1566
O 0.0671 -0.4877 3.6006
S -0.9071 -0.5423 0.8245
H -2.7403 1.5096 -1.0803
H -3.0193 1.3945 -2.8416
H -1.4756 2.0603 -2.2306
H 1.3725 0.0815 -1.9096
H 2.6388 0.0206 0.4107
H 2.4734 -0.7452 4.1251
H 2.9865 -0.8198 2.4874

19
CS(=O)(=O)c1ccc(C(N)=O)s1 conformer 3, 0.17 kcal/mol
C -1.9539 -1.8489 1.9603
S -2.4669 -0.5734 0.8529
O -3.2696 -1.1709 -0.1698
O -2.9547 0.5181 1.6385
C -0.9708 -0.0645 0.0984
C -0.5170 -0.4907 -1.1235
C 0.7299 0.0942 -1.4408
C 1.1806 0.9354 -0.4513
C 2.4144 1.7544 -0.3546
N 3.2666 1.6796 -1.4068
O 2.6224 2.4546 0.6185
S 0.0872 1.0400 0.8627
H -2.8593 -2.1969 2.4532
H -1.4955 -2.6504 1.3888
H -1.2620 -1.4297 2.6853
H -1.0729 -1.1711 -1.7495
H 1.2560 -0.0946 -2.3647
H 4.1339 2.1789 -1.3369
H 3.1319 1.0358 -2.1607

19
CS(=O)(=O)c1ccc(C(N)=O)s1 conformer 4, 3.97 kcal/mol
C -3.3150 -0.1109 0.8383
S -2.1005 -1.3001 0.3717
O -1.8605 -2.1646 1.4862
O -2.4746 -1.8606 -0.8902
C -0.6599 -0.3217 0.1249
C -0.4970 1.0321 0.2653
C 0.8272 1.4397 -0.0231
C 1.6357 0.3926 -0.3741
C 3.0742 0.5393 -0.7237
N 3.7407 -0.5953 -1.0527
O 3.6025 1.6337 -0.7098
S 0.7859 -1.1021 -0.3559
H -4.2174 -0.6967 1.0004
H -3.0140 0.3765 1.7606
H -3.4663 0.5952 0.0274
H -1.2856 1.7055 0.5608
H 1.1943 2.4527 0.0191
H 3.3151 -1.5021 -1.0478
H 4.7149 -0.5134 -1.2775

## CS(=O)(=O)c1ccc(Cc2ccccc2)s1

| conformer | shape | energy above the lowest (kcal/mol) |
| --- | --- | --- |
| 1 | C1-S2-C5-C6 97°; C7-C8-C9-C10 -131°; C8-C9-C10-C11 -107° | 0.00 |
| 2 | C1-S2-C5-C6 -95°; C7-C8-C9-C10 -8°; C8-C9-C10-C11 90° | 0.00 |
| 3 | C1-S2-C5-C6 -97°; C7-C8-C9-C10 108°; C8-C9-C10-C11 127° | 0.12 |
| 4 | C1-S2-C5-C6 96°; C7-C8-C9-C10 131°; C8-C9-C10-C11 115° | 0.17 |
| 5 | C1-S2-C5-C6 -94°; C7-C8-C9-C10 -74°; C8-C9-C10-C11 -77° | 0.67 |

## CSc1ccc(C(C)(C)C)s1

| conformer | shape | energy above the lowest (kcal/mol) |
| --- | --- | --- |
| 1 | C1-S2-C3-C4 -102°; C5-C6-C7-C8 -122° | 0.00 |
| 2 | C1-S2-C3-C4 97°; C5-C6-C7-C8 -8° | 0.04 |
| 3 | C1-S2-C3-C4 104°; C5-C6-C7-C8 131° | 0.05 |